**Reaction thermochemistry (computed, gas phase, 298.15 K, machine-learned potential, ±0.6 kcal/mol)**

reaction	type	reaction enthalpy (kcal/mol)	Gibbs energy of reaction (kcal/mol)	log10 K
NC1CCC(F)C1(O)O -> NC1CCC(F)C1=O + water (O)	reverse of the hydration of the carbonyl group	10.7	-1.1	0.8
NC1(Cl)CCC(F)C1=O + hydrogen chloride (Cl) -> NC1CCC(F)C1=O + chlorine (ClCl)	reverse of the chlorination of a saturated carbon	34.7	33.8	-24.8
NC1CCC(F)(Cl)C1=O + hydrogen chloride (Cl) -> NC1CCC(F)C1=O + chlorine (ClCl)	reverse of the chlorination of a saturated carbon	30.3	29.4	-21.6
COC1(O)C(N)CCC1F -> NC1CCC(F)C1=O + methanol (CO)	reverse of the addition of methanol to the carbonyl group	16.2	3.0	-2.2
NNC1(Cl)CNCNC1 + hydrogen chloride (Cl) -> NNC1CNCNC1 + chlorine (ClCl)	reverse of the chlorination of a saturated carbon	37.0	35.9	-26.3
NNC1CNCNC1Cl + hydrogen chloride (Cl) -> NNC1CNCNC1 + chlorine (ClCl)	reverse of the chlorination of a saturated carbon	35.9	35.3	-25.9